Computed conformers (gas phase, atoms numbered as in the SMILES, hydrogens last, from a machine-learned potential, ±0.004 eV)

NC(=O)[C@@H]1CC[C@@H]2CCC[C@@H]2[C@@H]1COc1ncn[nH]1:

conformer  shape                                                                                                                                                                                 relative energy (eV)
1          H20-N1-C2-O3 174°; N1-C2-C4-C5 -152°; C11-C12-C13-O14 173°; C12-C13-O14-C15 -176°; C13-O14-C15-N16 -6°; C2 on C4 axial; C8 on C7 equatorial; C10 on C11 axial; C13 on C12 equatorial  0.000
2          H20-N1-C2-O3 172°; N1-C2-C4-C5 -148°; C11-C12-C13-O14 171°; C12-C13-O14-C15 -180°; C13-O14-C15-N16 -6°; C2 on C4 axial; C8 on C7 equatorial; C10 on C11 axial; C13 on C12 equatorial  0.013
3          H20-N1-C2-O3 176°; N1-C2-C4-C5 -10°; C11-C12-C13-O14 64°; C12-C13-O14-C15 78°; C13-O14-C15-N16 1°; C2 on C4 axial; C8 on C7 equatorial; C10 on C11 axial; C13 on C12 equatorial       0.047
4          H20-N1-C2-O3 177°; N1-C2-C4-C5 -148°; C11-C12-C13-O14 59°; C12-C13-O14-C15 178°; C13-O14-C15-N16 -3°; C2 on C4 axial; C8 on C7 equatorial; C10 on C11 axial; C13 on C12 equatorial    0.075

NC(=O)[C@@H]1CC[C@@H]2CCC[C@H]2[C@H]1COc1ncn[nH]1:

conformer  shape                                                                                                                                                                            relative energy (eV)
1          H20-N1-C2-O3 169°; N1-C2-C4-C5 -138°; C11-C12-C13-O14 56°; C12-C13-O14-C15 107°; C13-O14-C15-N16 -9°; hydrogen bond N1-H···N16 2.06 Å                                            0.000
2          H20-N1-C2-O3 8°; N1-C2-C4-C5 -62°; C11-C12-C13-O14 59°; C12-C13-O14-C15 102°; C13-O14-C15-N16 -3°; C2 on C4 axial; C8 on C7 equatorial; C10 on C11 equatorial; C13 on C12 axial  0.037
3          H20-N1-C2-O3 -10°; N1-C2-C4-C5 70°; C11-C12-C13-O14 169°; C12-C13-O14-C15 71°; C13-O14-C15-N16 23°                                                                               0.116
4          H20-N1-C2-O3 -1°; N1-C2-C4-C5 -102°; C11-C12-C13-O14 64°; C12-C13-O14-C15 -178°; C13-O14-C15-N16 -1°                                                                             0.140

NC(=O)[C@@H]1CC[C@H]2CCCN[C@H]2C1:

conformer  shape                                                                                                                                     relative energy (eV)
1          H14-N1-C2-O3 -175°; N1-C2-C4-C5 -108°; C2 on C4 equatorial; C8 on C7 equatorial; N11 on C12 axial; C6 on C7 axial; C13 on C12 equatorial  0.000
2          H14-N1-C2-O3 4°; N1-C2-C4-C5 5°; C2 on C4 equatorial; C8 on C7 equatorial; N11 on C12 axial; C6 on C7 axial; C13 on C12 equatorial        0.037
3          H14-N1-C2-O3 171°; N1-C2-C4-C5 -132°; C2 on C4 equatorial; C8 on C7 equatorial; N11 on C12 axial; C6 on C7 axial; C13 on C12 equatorial   0.076
4          H14-N1-C2-O3 3°; N1-C2-C4-C5 -122°                                                                                                        0.288
5          H14-N1-C2-O3 -5°; N1-C2-C4-C5 -112°                                                                                                       0.295

NC(=O)[C@@H]1CC[C@@H]2CCNC[C@H]2[C@H]1/C=N/c1cncs1:

conformer  shape                                                                                                                                                                                                       relative energy (eV)
1          H21-N1-C2-O3 170°; N1-C2-C4-C5 -47°; C12-C13-C14-N15 129°; C14-N15-C16-C17 -177°; C2 on C4 axial; C8 on C7 equatorial; C11 on C12 equatorial; C14 on C13 axial; C6 on C7 equatorial; C13 on C12 equatorial  0.000
2          H21-N1-C2-O3 166°; N1-C2-C4-C5 -55°; C12-C13-C14-N15 -173°; C14-N15-C16-C17 180°; C2 on C4 axial; C8 on C7 equatorial; C11 on C12 equatorial; C14 on C13 axial; C6 on C7 equatorial; C13 on C12 equatorial  0.058
3          H21-N1-C2-O3 8°; N1-C2-C4-C5 -54°; C12-C13-C14-N15 122°; C14-N15-C16-C17 41°; C2 on C4 axial; C8 on C7 equatorial; C11 on C12 equatorial; C14 on C13 axial; C6 on C7 equatorial; C13 on C12 equatorial      0.071
4          H21-N1-C2-O3 -7°; N1-C2-C4-C5 -151°; C12-C13-C14-N15 128°; C14-N15-C16-C17 41°; C2 on C4 axial; C8 on C7 equatorial; C11 on C12 equatorial; C14 on C13 axial; C6 on C7 equatorial; C13 on C12 equatorial    0.121
5          H21-N1-C2-O3 10°; N1-C2-C4-C5 -133°; C12-C13-C14-N15 115°; C14-N15-C16-C17 -44°                                                                                                                             0.219

NC(=O)[C@@H]1CC[C@@H]2CCNC[C@H]2[C@H]1/C=N\c1cncs1:

conformer  shape                                                                                                                                                                                                        relative energy (eV)
1          H21-N1-C2-O3 167°; N1-C2-C4-C5 -57°; C12-C13-C14-N15 -156°; C14-N15-C16-C17 -178°; C2 on C4 axial; C8 on C7 equatorial; C11 on C12 equatorial; C14 on C13 axial; C6 on C7 equatorial; C13 on C12 equatorial  0.000
2          H21-N1-C2-O3 -8°; N1-C2-C4-C5 -178°; C12-C13-C14-N15 -134°; C14-N15-C16-C17 110°; C2 on C4 axial; C8 on C7 equatorial; C11 on C12 equatorial; C14 on C13 axial; C6 on C7 equatorial; C13 on C12 equatorial   0.003
3          H21-N1-C2-O3 11°; N1-C2-C4-C5 -155°; C12-C13-C14-N15 -127°; C14-N15-C16-C17 63°                                                                                                                              0.249

NC(=O)[C@@H]1CC[C@@H]2CCNCC[C@@H]21:

conformer  shape                                  relative energy (eV)
1          H14-N1-C2-O3 -4°; N1-C2-C4-C5 -115°    0.000
2          H14-N1-C2-O3 -178°; N1-C2-C4-C5 -165°  0.049
3          H14-N1-C2-O3 5°; N1-C2-C4-C5 -1°       0.057
4          H14-N1-C2-O3 6°; N1-C2-C4-C5 -165°     0.101